Calculated enthalpies of homolysis (isolated molecules, 298.15 K, some bonds left out, ±0.5 kcal/mol)

COc1ccc(CN(C)C(C)=O)cc1:

bond	radicals formed	enthalpy of homolysis (kcal/mol)
C-H	COc1[c]cc(CN(C)C(C)=O)cc1 + [H]	112.4
C-H	COc1c[c]c(CN(C)C(C)=O)cc1 + [H]	112.2
C-O	C[O] + CC(=O)N(C)Cc1cc[c]cc1	101.8
C-H	[CH2]C(=O)N(C)Cc1ccc(OC)cc1 + [H]	99.0
C-H	[CH2]Oc1ccc(CN(C)C(C)=O)cc1 + [H]	97.5
C-C	COc1cc[c]cc1 + [CH2]N(C)C(C)=O	95.9
C-H	[CH2]N(Cc1ccc(OC)cc1)C(C)=O + [H]	92.2
C-N	C[N]Cc1ccc(OC)cc1 + C[C]=O	91.6
C-N	COc1ccc(C[N]C(C)=O)cc1 + [CH3]	89.6
C-C	COc1ccc(CN(C)[C]=O)cc1 + [CH3]	86.0
C-H	COc1ccc([CH]N(C)C(C)=O)cc1 + [H]	85.1
C-N	[CH2]c1ccc(OC)cc1 + C[N]C(C)=O	77.7
C-O	[CH3] + CC(=O)N(C)Cc1ccc([O])cc1	64.3

NS(=O)(=O)c1cnn[nH]1:

bond	radicals formed	enthalpy of homolysis (kcal/mol)
C-H	NS(=O)(=O)c1[c]nn[nH]1 + [H]	120.6
N-H	NS(=O)(=O)C1=CN=N[N]1 + [H]	110.6
N-H	[NH]S(=O)(=O)c1cnn[nH]1 + [H]	107.1
C-S	N[S](=O)=O + [c]1cnn[nH]1	88.5
N-S	[NH2] + O=[S](=O)c1cnn[nH]1	78.8

COOCCCN:

bond	radicals formed	enthalpy of homolysis (kcal/mol)
N-H	COOCCC[NH] + [H]	100.1
C-H	COOC[CH]CN + [H]	99.7
C-H	COOCC[CH]N + [H]	92.2
C-N	[CH2]CCOOC + [NH2]	85.4
C-C	[CH2]COOC + [CH2]N	83.4
C-O	CO[O] + [CH2]CCN	69.1
C-O	[CH3] + NCCCO[O]	65.8
O-O	C[O] + NCCC[O]	37.7

CC1CC(Cc2ccccc2)OC1=O:

bond	radicals formed	enthalpy of homolysis (kcal/mol)
C-H	CC1CC(Cc2cc[c]cc2)OC1=O + [H]	113.0
C-H	CC1CC(Cc2c[c]ccc2)OC1=O + [H]	112.6
C-H	CC1CC(Cc2[c]cccc2)OC1=O + [H]	112.3
C-C	[CH2]C1CC(C)C(=O)O1 + [c]1ccccc1	105.0
C-H	[CH2]C1CC(Cc2ccccc2)OC1=O + [H]	102.6
C-H	CC1[CH]C(Cc2ccccc2)OC1=O + [H]	99.2
C-H	CC1C[C](Cc2ccccc2)OC1=O + [H]	96.5
C-H	CC1CC([CH]c2ccccc2)OC1=O + [H]	91.7
C-H	C[C]1CC(Cc2ccccc2)OC1=O + [H]	90.4
C-C	[CH3] + O=C1[CH]CC(Cc2ccccc2)O1	85.4
C-C	CC1C[CH]OC1=O + [CH2]c1ccccc1	78.6

CC(=O)NCOC(=O)c1cccc(N)c1:

bond	radicals formed	enthalpy of homolysis (kcal/mol)
C-H	CC(=O)NCOC(=O)c1[c]ccc(N)c1 + [H]	115.0
C-H	CC(=O)NCOC(=O)c1[c]c(N)ccc1 + [H]	114.5
C-H	CC(=O)NCOC(=O)c1cc[c]c(N)c1 + [H]	113.3
C-H	CC(=O)NCOC(=O)c1c[c]cc(N)c1 + [H]	112.8
N-H	CC(=O)[N]COC(=O)c1cccc(N)c1 + [H]	110.8
C-C	CC(=O)NCO[C]=O + Nc1c[c]ccc1	108.6
C-N	CC(=O)NCOC(=O)c1c[c]ccc1 + [NH2]	104.7
C-O	CC(=O)NC[O] + Nc1cccc([C]=O)c1	101.4
C-N	CC([NH])=O + [CH2]OC(=O)c1cccc(N)c1	99.0
C-N	C[C]=O + [NH]COC(=O)c1cccc(N)c1	98.9
C-H	[CH2]C(=O)NCOC(=O)c1cccc(N)c1 + [H]	98.4
C-H	CC(=O)N[CH]OC(=O)c1cccc(N)c1 + [H]	97.9
N-H	CC(=O)NCOC(=O)c1cccc([NH])c1 + [H]	92.0
C-C	[CH3] + Nc1cccc(C(=O)OCN[C]=O)c1	89.2
C-O	[CH2]NC(C)=O + Nc1cccc(C([O])=O)c1	86.6

CC#CC1C=CC(CCO)C=C1:

bond	radicals formed	enthalpy of homolysis (kcal/mol)
C-C	[CH3] + [C]#CC1C=CC(CCO)C=C1	126.1
C-H	CC#CC1[C]=CC(CCO)C=C1 + [H]	110.9
C-H	CC#CC1C=[C]C(CCO)C=C1 + [H]	109.7
O-H	CC#CC1C=CC(CC[O])C=C1 + [H]	106.0
C-H	CC#CC1C=CC([CH]CO)C=C1 + [H]	99.8
C-C	[C]#CC + OCCC1C=C[CH]C=C1	98.6
C-H	CC#CC1C=CC(C[CH]O)C=C1 + [H]	95.5
C-O	[CH2]CC1C=CC(C#CC)C=C1 + [OH]	95.3
C-C	[CH2]C1C=CC(C#CC)C=C1 + [CH2]O	88.8
C-H	CC#CC1C=C[C](CCO)C=C1 + [H]	75.4
C-H	CC#C[C]1C=CC(CCO)C=C1 + [H]	68.9
C-C	CC#CC1C=C[CH]C=C1 + [CH2]CO	67.1

C[Si](C)(C)CC(C=O)CC#N:

bond	radicals formed	enthalpy of homolysis (kcal/mol)
C-C	[CH2]C(C=O)C[Si](C)(C)C + [C]#N	120.7
C-H	[CH2][Si](C)(C)CC(C=O)CC#N + [H]	101.4
C-H	C[Si](C)(C)[CH]C(C=O)CC#N + [H]	96.7
C-H	C[Si](C)(C)CC([CH]C#N)C=O + [H]	93.0
C-Si	[CH3] + C[Si](C)CC(C=O)CC#N	92.5
C-Si	C[Si](C)C + [CH2]C(C=O)CC#N	90.5
C-H	C[Si](C)(C)CC([C]=O)CC#N + [H]	90.3
C-H	C[Si](C)(C)C[C](C=O)CC#N + [H]	83.1
C-C	C[Si](C)(C)C[CH]CC#N + [CH]=O	79.5
C-C	[CH2][Si](C)(C)C + N#CC[CH]C=O	79.1
C-C	C[Si](C)(C)C[CH]C=O + [CH2]C#N	67.8

Sc1ccc2cc(Br)oc2c1:

bond	radicals formed	enthalpy of homolysis (kcal/mol)
C-H	Sc1ccc2[c]c(Br)oc2c1 + [H]	121.3
C-H	Sc1[c]c2oc(Br)cc2cc1 + [H]	115.5
C-H	Sc1c[c]c2cc(Br)oc2c1 + [H]	113.7
C-H	Sc1[c]cc2cc(Br)oc2c1 + [H]	113.4
C-S	[SH] + Brc1cc2cc[c]cc2o1	87.6
C-Br	Sc1ccc2c[c]oc2c1 + [Br]	86.1
S-H	[S]c1ccc2cc(Br)oc2c1 + [H]	78.8